Conformers of C1C[C@@H]2C[C@@H]3CCOCC[C@@H]3CC[C@H]2CN1, computed (isolated molecules, atoms numbered as in the SMILES, hydrogens last, machine-learned potential, ±0.004 eV)

conformer,shape,ΔE (eV)
1,C4 on C3 equatorial; C13 on C14 equatorial,0.000
2,C4 on C3 equatorial; C13 on C14 equatorial,0.033
3,C4 on C3 equatorial; C13 on C14 equatorial,0.039
4,C4 on C3 equatorial; C13 on C14 equatorial,0.041
5,differs in other angles,0.240